Bond strengths, calculated (gas phase, 298.15 K, from a machine-learned potential, ±2 kJ/mol):

**C#Cc1ccncc1C(C)C**

bond	radicals formed	bond dissociation enthalpy (kJ/mol)
C-C	C#Cc1ccncc1[CH]C + [CH3]	317
C-H	C#Cc1ccncc1[C](C)C + [H]	372
C-H	C#Cc1ccncc1C([CH2])C + [H]	423
C-C	C#Cc1[c]cncc1 + C[CH]C	430
C-H	C#Cc1ccn[c]c1C(C)C + [H]	444
C-H	C#Cc1c[c]ncc1C(C)C + [H]	452
C-H	C#Cc1[c]cncc1C(C)C + [H]	477
C-H	[C]#Cc1ccncc1C(C)C + [H]	553
C-C	[C]#C + CC(C)c1[c]ccnc1	576

**C#Cc1ccncc1C(N)=O**

bond	radicals formed	bond dissociation enthalpy (kJ/mol)
C-N	C#Cc1ccncc1[C]=O + [NH2]	414
C-C	C#Cc1[c]cncc1 + N[C]=O	421
C-H	C#Cc1ccn[c]c1C(N)=O + [H]	450
C-H	C#Cc1c[c]ncc1C(N)=O + [H]	452
N-H	C#Cc1ccncc1C([NH])=O + [H]	470
C-H	C#Cc1[c]cncc1C(N)=O + [H]	478
C-H	[C]#Cc1ccncc1C(N)=O + [H]	555
C-C	[C]#C + NC(=O)c1[c]ccnc1	569

**C#Cc1ccncc1C1CC1**

bond	radicals formed	bond dissociation enthalpy (kJ/mol)
C-H	C#Cc1ccncc1[C]1CC1 + [H]	403
C-H	C#Cc1ccn[c]c1C1CC1 + [H]	441
C-H	C#Cc1c[c]ncc1C1CC1 + [H]	451
C-H	C#Cc1ccncc1C1[CH]C1 + [H]	452
C-H	C#Cc1[c]cncc1C1CC1 + [H]	477
C-C	C#Cc1[c]cncc1 + [CH]1CC1	478
C-H	[C]#Cc1ccncc1C1CC1 + [H]	553
C-C	[C]#C + [c]1ccncc1C1CC1	576

**C#Cc1ccncc1C=C**

bond	radicals formed	bond dissociation enthalpy (kJ/mol)
C-H	C#Cc1ccncc1[C]=C + [H]	428
C-H	C#Cc1ccn[c]c1C=C + [H]	444
C-H	C#Cc1c[c]ncc1C=C + [H]	452
C-H	[CH]=Cc1cnccc1C#C + [H]	464
C-H	C#Cc1[c]cncc1C=C + [H]	478
C-C	C#Cc1[c]cncc1 + [CH]=C	492
C-H	[C]#Cc1ccncc1C=C + [H]	553
C-C	[C]#C + C=Cc1[c]ccnc1	577